## Calculated reaction enthalpies from bond strengths (isolated molecules, 298.15 K, bond dissociation enthalpies in kJ/mol, ±2 kJ/mol)

Fc1ccc(C=CBr)cc1 + bromine (BrBr) → BrC=CBr + Fc1ccc(Br)cc1; broken C-C in Fc1ccc(C=CBr)cc1 483, Br-Br in bromine (BrBr) 192; formed C-Br in BrC=CBr 326, C-Br in Fc1ccc(Br)cc1 344; ΔH 675 - 670 = 5 kJ/mol